Geometry and vibrations (computed, gas phase, Å, at the energy minimum)

C=CCCO/C=C/CF, C7H11FO

20
C7H11FO
H 0.224 0.991 2.812
C 1.021 0.054 -2.744
H 0.161 -0.903 -0.276
H 2.332 -0.034 -1.061
H -0.627 0.634 -0.678
H 1.298 -1.179 -4.430
H 2.476 -1.441 -3.031
C -1.334 -0.092 1.885
H 1.613 1.550 -1.339
H 0.173 0.569 -3.184
H -1.731 -0.541 0.987
O 0.711 0.710 0.889
C 1.418 0.477 -1.364
C 1.628 -0.907 -3.438
C -2.146 -0.181 3.123
H -2.464 -1.202 3.330
H -1.598 0.204 3.982
C 0.317 0.175 -0.368
C -0.156 0.540 1.905
F -3.315 0.575 3.001

Frequencies (harmonic, cm-1): 52, 55, 84, 118, 134, 156, 259, 306, 333, 394, 434, 494, 638, 678, 810, 834, 943, 944, 963, 974, 1004, 1018, 1019, 1037, 1101, 1164, 1187, 1246, 1253, 1274, 1304, 1317, 1319, 1332, 1375, 1416, 1426, 1462, 1497, 1518, 1524, 1696, 1706, 3014, 3046, 3059, 3060, 3103, 3111, 3142, 3150, 3189, 3208, 3239
Zero-point energy: 106.0 kcal/mol
Entropy at 298.15 K (vibrations below 60 cm^-1 counted as 60): 423.1 J/(mol K)
Rotational constants (GHz): 4.675, 0.490, 0.464

COc1ccc(C2=CC(=O)OC2=O)cc1, C11H8O4

23
C11H8O4
O 2.268 2.635 -0.314
O -2.795 -1.568 -1.291
C -0.128 0.844 -0.532
H 2.317 -0.709 2.673
C 0.624 0.095 0.372
H -1.276 -2.735 0.341
C 0.195 -1.208 0.680
C 2.508 0.159 2.065
O 3.603 2.084 1.404
C -1.695 -0.967 -0.788
H -1.843 0.932 -1.801
C 1.815 0.632 1.013
C -3.586 -0.816 -2.196
H -4.409 -1.462 -2.479
C -0.944 -1.733 0.111
H 0.188 1.843 -0.790
C -1.283 0.323 -1.109
H -3.014 -0.542 -3.083
H -3.975 0.085 -1.719
C 3.644 1.051 2.334
H 0.770 -1.818 1.363
C 2.522 1.885 0.578
O 4.493 0.990 3.168

Frequencies (harmonic, cm-1): 27, 56, 104, 113, 162, 163, 235, 247, 267, 302, 357, 417, 422, 461, 493, 539, 600, 627, 644, 681, 712, 745, 761, 797, 819, 829, 852, 879, 928, 952, 972, 987, 1030, 1074, 1085, 1138, 1182, 1203, 1214, 1248, 1266, 1300, 1336, 1347, 1355, 1460, 1481, 1508, 1517, 1554, 1615, 1656, 1659, 1823, 1886, 3030, 3102, 3166, 3188, 3212, 3220, 3234, 3254
Zero-point energy: 106.5 kcal/mol
Entropy at 298.15 K (vibrations below 60 cm^-1 counted as 60): 462.4 J/(mol K)
Rotational constants (GHz): 1.933, 0.277, 0.244